Isomers, computed (gas phase, 298.15 K)

C15H15N (±3 kJ/mol):

isomer: ΔH relative to the lowest isomer listed (kJ/mol)
Cc1ccc([C@H]2C[C@@H]2c2ccncc2)cc1: 0.0
c1ccc(C[C@H]2C[C@@H]2c2ccncc2)cc1: 12.5
N#CC[C@@H]1C=C[C@H](Cc2ccccc2)C=C1: 14.4
CC[C@@H]1C=C[C@H](c2ccc(C#N)cc2)C=C1: 16.6
C=CC[C@H]1CCC=C1c1ccc(C#N)cc1: 31.0
c1ccc(C[C@H]2CN2c2ccccc2)cc1: 31.3
C=C(C)[C@H]1C[C@H]1/C=C/c1ccc(C#N)cc1: 107.3
C=CC[C@H]1C[C@@H]1/C=C/c1ccc(C#N)cc1: 123.8
C=CC/C=C(/c1ccc(C#N)cc1)C1CC1: 134.3
N#Cc1ccc([C@H]2C[C@@H]2/C=C\C2CC2)cc1: 154.8
CC#C[C@@H]1C=C[C@H](c2ccc(N)cc2)C=C1: 155.1
C#CC[C@@H]1C=C[C@H](c2ccc(N)cc2)C=C1: 162.8

C13H25N3O4 (±4 kJ/mol):

CN(C)[C@]12C[C@H](CO)[C@@H](NC=O)C[C@H]1C[C@@](N)(O)CO2: 0.0
CC(=O)N[C@H]1[C@H](NO)C[C@@H](O)C[C@@H]1O[C@@H]1CCCCN1: 116.5
CO[C@H](C)O[C@H]1CCN[C@H]1/N=C/[C@H]1CCO[C@@](N)(O)C1: 123.4

C11H15OP (±1 kJ/mol):

CP(C)[C@H]1C[C@@H]1Oc1ccccc1: 0.0
CP(C)[C@H]1C[C@H]1Oc1ccccc1: 3.3

C17H22N4S2 (±4 kJ/mol):

C[C@H](c1ccncc1)[C@H](c1nc[nH]n1)[C@@]12CCCS[C@@H]1SCC2: 0.0
c1ccc2cc(NC[C@H]3CCSCN[C@@H]4SCN[C@H]34)ncc2c1: 29.8

C12H9F3 (±3 kJ/mol):

Cc1cccc2ccc(C(F)(F)F)cc12: 0.0
Cc1ccc2cccc(C(F)(F)F)c2c1: 4.8

C10H15NO3 (±3 kJ/mol):

C[C@H](Cc1ccco1)OC(=O)CCN: 0.0
COC(O)(Cc1ccc(N)cc1)OC: 4.1
CN(Cc1ccco1)C(=O)CCCO: 32.8
COC(CO)(OC)c1ccc(N)cc1: 47.6
C=C[C@H](N/C=C\CC(C)=O)OC(C)=O: 52.1
C=C[C@H](CC(C)=O)N/C=C\OC(C)=O: 74.9

C6H12ClN (±0.8 kJ/mol):

CC(C)[C@H]1C[N@]1CCl: 0.0
CC(C)[C@H]1C[N@@]1CCl: 26.0

C13H23F2N7O (±1.4 kJ/mol):

CN(C)[C@]1([C@H](/N=C/c2nn[nH]n2)C(F)F)CCC[C@]1(CN)CO: 0.0
CN(C)[C@]1([C@@H](/N=C/c2nn[nH]n2)C(F)F)CCC[C@@]1(CN)CO: 5.2
CN(C)[C@]1([C@H](/N=C\c2nn[nH]n2)C(F)F)CCC[C@@]1(CN)CO: 21.9
CN(C)[C@]1([C@H](/N=C/c2nn[nH]n2)C(F)F)CCC[C@@]1(CN)CO: 26.1